Computed enthalpies of isomers (gas phase, 298.15 K):

**C10H11NO4 (±0.03 eV)**

{"isomer": "COC(=O)c1cc(OC)ccc1/C=N/O", "relative_enthalpy_ev": 2.455}
{"isomer": "COc1cccc(C(=O)NCC(=O)O)c1", "relative_enthalpy_ev": 0.000}
{"isomer": "O=C(C[N+](=O)[O-])OCCc1ccccc1", "relative_enthalpy_ev": 3.144}

**C12H14N2S (±0.03 eV)**

{"isomer": "C[C@@H](CCc1ncsn1)c1ccccc1", "relative_enthalpy_ev": 0.019}
{"isomer": "Nc1ccc([C@@H](N)Cc2cccs2)cc1", "relative_enthalpy_ev": 0.189}
{"isomer": "c1cc2nsnc2c2c1CCCCCC2", "relative_enthalpy_ev": 0.064}
{"isomer": "CC(C)(C)c1cc(S)c2ccnnc2c1", "relative_enthalpy_ev": 0.904}
{"isomer": "C(=C/[C@@H]1[C@H]2CCCS[C@@H]12)/c1ccncn1", "relative_enthalpy_ev": 1.647}
{"isomer": "CC(C)(C)c1nccc(-c2cccs2)n1", "relative_enthalpy_ev": 0.000}

**C3H5BrO2 (±0.013 eV)**

{"isomer": "Br[C@@H]1COCO1", "relative_enthalpy_ev": 0.892}
{"isomer": "O=C(CO)CBr", "relative_enthalpy_ev": 0.468}
{"isomer": "CC(=O)OCBr", "relative_enthalpy_ev": 0.000}
{"isomer": "CC(=O)[C@@H](O)Br", "relative_enthalpy_ev": 0.146}
{"isomer": "BrC1COOC1", "relative_enthalpy_ev": 3.122}
{"isomer": "COC(=O)CBr", "relative_enthalpy_ev": 0.108}

**C8H11BBrF3N2O5 (±0.013 eV)**

{"isomer": "NC(=O)/C(=N\\O)[C@@]1(OC(F)(F)F)C[C@@H](Br)[C@H](B(O)O)C1", "relative_enthalpy_ev": 0.000}
{"isomer": "NC(=O)/C(=N/O)[C@]1(OC(F)(F)F)C[C@@H](Br)[C@H](B(O)O)C1", "relative_enthalpy_ev": 0.055}
{"isomer": "NC(=O)/C(=N\\O)[C@@]1(OC(F)(F)F)C[C@@H](Br)[C@@H](B(O)O)C1", "relative_enthalpy_ev": 0.113}
{"isomer": "NC(=O)/C(=N/O)[C@@]1(OC(F)(F)F)C[C@@H](Br)[C@H](B(O)O)C1", "relative_enthalpy_ev": 0.187}

**C6H8F2O (±0.008 eV)**

{"isomer": "C=COC/C=C\\C(F)F", "relative_enthalpy_ev": 0.099}
{"isomer": "C=COC/C=C/C(F)F", "relative_enthalpy_ev": 0.000}

**C16H23N3O2S (±0.014 eV)**

{"isomer": "CC(C)c1cnnc(N)c1CC(=O)[C@@H]1OCC[C@@H]2CSC[C@H]21", "relative_enthalpy_ev": 0.041}
{"isomer": "CC(C)c1cnnc(N)c1CC(=O)[C@@H]1OCC[C@@H]2CSC[C@@H]21", "relative_enthalpy_ev": 0.000}
{"isomer": "CC(C)c1cnnc(N)c1CC(=O)[C@@H]1OCC[C@H]2CSC[C@@H]21", "relative_enthalpy_ev": 0.185}
{"isomer": "CC(C)c1cnnc(N)c1CC(=O)[C@@H]1OCC[C@H]2CSC[C@H]21", "relative_enthalpy_ev": 0.080}